Molecules relaxed and distorted, computed positions (nm). Atoms in the order of the SMILES, hydrogens last

CS(=O)(=O)[C@H](O)[C@H](O)Cc1ccc(Cl)cc1

Relaxed:
atom x y z
C1 0.3381 0.3044 0.0046
S2 0.1819 0.2284 -0.0249
O3 0.1771 0.1875 -0.1634
O4 0.0786 0.3135 0.0268
C5 0.1879 0.0770 0.0753
O6 0.3139 0.0185 0.0627
C7 0.0790 -0.0217 0.0306
O8 0.1192 -0.0805 -0.0919
C9 -0.0624 0.0355 0.0258
C10 -0.1646 -0.0731 0.0069
C11 -0.2126 -0.1053 -0.1198
C12 -0.3047 -0.2077 -0.1378
C13 -0.3491 -0.2788 -0.0272
Cl14 -0.4640 -0.4066 -0.0485
C15 -0.3031 -0.2490 0.1002
C16 -0.2110 -0.1461 0.1162
H17 0.3361 0.3965 -0.0534
H18 0.4173 0.2384 -0.0288
H19 0.3467 0.3265 0.1106
H20 0.1728 0.1094 0.1783
H21 0.3060 -0.0434 -0.0113
H22 0.0820 -0.1031 0.1034
H23 0.1209 -0.0098 -0.1580
H24 -0.0815 0.0893 0.1189
H25 -0.0696 0.1087 -0.0547
H26 -0.1778 -0.0495 -0.2058
H27 -0.3420 -0.2323 -0.2361
H28 -0.3393 -0.3051 0.1852
H29 -0.1757 -0.1220 0.2157

790.5 kJ/mol higher:
atom x y z
C1 0.3383 0.3011 0.0137
S2 0.1756 0.2139 -0.0350
O3 0.1706 0.1836 -0.1639
O4 0.0698 0.3242 0.0216
C5 0.1883 0.0796 0.0724
O6 0.3061 0.0358 0.0549
C7 0.0657 -0.0058 0.0202
O8 0.1230 -0.0820 -0.0886
C9 -0.0560 0.0331 0.0180
C10 -0.1657 -0.0748 -0.0004
C11 -0.2044 -0.1119 -0.1103
C12 -0.2988 -0.2178 -0.1415
C13 -0.3505 -0.2840 -0.0251
Cl14 -0.4670 -0.3941 -0.0388
C15 -0.3107 -0.2428 0.1044
C16 -0.2062 -0.1555 0.1183
H17 0.3378 0.3831 -0.0574
H18 0.4146 0.2360 -0.0342
H19 0.3436 0.3252 0.1129
H20 0.1773 0.1068 0.1821
H21 0.3028 -0.0402 -0.0059
H22 0.0833 -0.0988 0.1202
H23 0.1113 -0.0118 -0.1639
H24 -0.0763 0.0905 0.1175
H25 -0.0615 0.1046 -0.0542
H26 -0.1723 -0.0461 -0.2247
H27 -0.3413 -0.2299 -0.2396
H28 -0.3322 -0.3187 0.2013
H29 -0.1745 -0.1195 0.2265

C=C=CCB(O)O

Relaxed:
atom x y z
C1 -0.1761 0.1658 -0.1504
C2 -0.1398 0.0647 -0.0757
C3 -0.1034 -0.0381 -0.0033
C4 0.0290 -0.1089 -0.0158
B5 0.1365 -0.0588 0.0888
O6 0.1268 0.0621 0.1511
O7 0.2442 -0.1375 0.1153
H8 -0.1522 0.2676 -0.1226
H9 -0.2315 0.1502 -0.2420
H10 -0.1712 -0.0720 0.0743
H11 0.0156 -0.2166 -0.0060
H12 0.0705 -0.0919 -0.1156
H13 0.0470 0.1088 0.1248
H14 0.3046 -0.0954 0.1770

50.2 kJ/mol higher:
atom x y z
C1 -0.1761 0.1658 -0.1504
C2 -0.1398 0.0647 -0.0757
C3 -0.1034 -0.0381 -0.0033
C4 0.0290 -0.1089 -0.0158
B5 0.1365 -0.0588 0.0888
O6 0.1268 0.0621 0.1511
O7 0.2514 -0.1323 0.1227
H8 -0.1522 0.2676 -0.1226
H9 -0.2315 0.1502 -0.2420
H10 -0.1712 -0.0720 0.0743
H11 0.0156 -0.2166 -0.0060
H12 0.0705 -0.0919 -0.1156
H13 0.0470 0.1088 0.1248
H14 0.3046 -0.0954 0.1770

O=[N+]([O-])Nc1ccco1

594.1 kJ/mol higher:
atom x y z
O1 -0.0346 0.0957 0.2270
N2 0.0553 0.1289 0.1839
O3 0.1598 0.1953 0.2533
N4 0.0830 0.1286 0.0417
C5 0.0248 0.0216 -0.0151
C6 -0.0905 0.0232 -0.0965
C7 -0.1005 -0.1052 -0.1249
C8 -0.0204 -0.1908 -0.0743
O9 0.0614 -0.1270 -0.0255
H10 0.1910 0.1230 0.0254
H11 -0.1471 0.1067 -0.1315
H12 -0.1873 -0.1526 -0.1980
H13 0.0024 -0.2850 -0.0652

Relaxed:
atom x y z
O1 -0.0395 0.0959 0.2260
N2 0.0663 0.1366 0.1840
O3 0.1547 0.1923 0.2459
N4 0.0898 0.1245 0.0448
C5 0.0213 0.0223 -0.0200
C6 -0.0861 0.0251 -0.1022
C7 -0.1127 -0.1110 -0.1365
C8 -0.0190 -0.1849 -0.0721
O9 0.0642 -0.1056 0.0000
H10 0.1897 0.1305 0.0311
H11 -0.1392 0.1134 -0.1331
H12 -0.1906 -0.1487 -0.2002
H13 0.0013 -0.2903 -0.0677

FCCSCc1ccco1

Relaxed:
atom x y z
F1 -0.0259 0.1932 0.1638
C2 -0.0250 0.0924 0.2598
C3 -0.0196 -0.0427 0.1931
S4 -0.1689 -0.0903 0.1041
C5 -0.1547 0.0120 -0.0464
C6 -0.0313 -0.0133 -0.1235
C7 0.0862 0.0542 -0.1338
C8 0.1697 -0.0232 -0.2206
C9 0.0964 -0.1316 -0.2557
O10 -0.0264 -0.1275 -0.1976
H11 -0.1152 0.1036 0.3197
H12 0.0632 0.1083 0.3220
H13 0.0662 -0.0483 0.1260
H14 -0.0068 -0.1189 0.2701
H15 -0.2426 -0.0145 -0.1050
H16 -0.1602 0.1170 -0.0196
H17 0.1092 0.1474 -0.0851
H18 0.2700 -0.0012 -0.2524
H19 0.1156 -0.2163 -0.3188

72.9 kJ/mol higher:
atom x y z
F1 -0.0259 0.1932 0.1638
C2 -0.0250 0.0924 0.2598
C3 -0.0196 -0.0427 0.1931
S4 -0.1689 -0.0903 0.1041
C5 -0.1547 0.0120 -0.0464
C6 -0.0313 -0.0133 -0.1235
C7 0.0889 0.0655 -0.1280
C8 0.1697 -0.0232 -0.2206
C9 0.0964 -0.1316 -0.2557
O10 -0.0264 -0.1275 -0.1976
H11 -0.1152 0.1036 0.3197
H12 0.0632 0.1083 0.3220
H13 0.0662 -0.0483 0.1260
H14 -0.0068 -0.1189 0.2701
H15 -0.2426 -0.0145 -0.1050
H16 -0.1602 0.1170 -0.0196
H17 0.1092 0.1474 -0.0851
H18 0.2700 -0.0012 -0.2524
H19 0.1156 -0.2163 -0.3188

O=c1ccn(-c2ccc(F)cc2)cc1

152.1 kJ/mol higher:
atom x y z
O1 -0.3022 -0.0145 0.3744
C2 -0.2203 -0.0063 0.2697
C3 -0.1910 -0.1237 0.1953
C4 -0.1018 -0.1161 0.0925
N5 -0.0457 -0.0028 0.0541
C6 0.0441 0.0048 -0.0564
C7 0.0295 0.0963 -0.1455
C8 0.1213 0.1119 -0.2532
C9 0.2125 0.0078 -0.2722
F10 0.3066 0.0028 -0.3662
C11 0.2276 -0.0950 -0.1779
C12 0.1391 -0.0951 -0.0768
C13 -0.0703 0.1180 0.1265
C14 -0.1591 0.1146 0.2373
H15 -0.2446 -0.2173 0.2247
H16 -0.0874 -0.2022 0.0266
H17 -0.0397 0.1747 -0.1374
H18 0.1131 0.1807 -0.3277
H19 0.3047 -0.1684 -0.1896
H20 0.1617 -0.1747 0.0076
H21 -0.0169 0.2112 0.0959
H22 -0.1725 0.2070 0.2875

Relaxed:
atom x y z
O1 -0.2998 -0.0081 0.3749
C2 -0.2234 -0.0061 0.2789
C3 -0.1932 -0.1237 0.1981
C4 -0.1081 -0.1179 0.0932
N5 -0.0450 -0.0016 0.0564
C6 0.0438 0.0008 -0.0546
C7 0.0335 0.1023 -0.1494
C8 0.1208 0.1061 -0.2572
C9 0.2160 0.0064 -0.2691
F10 0.2999 0.0091 -0.3735
C11 0.2273 -0.0961 -0.1769
C12 0.1409 -0.0980 -0.0682
C13 -0.0699 0.1126 0.1286
C14 -0.1538 0.1142 0.2344
H15 -0.2418 -0.2168 0.2229
H16 -0.0868 -0.2034 0.0308
H17 -0.0439 0.1771 -0.1399
H18 0.1146 0.1836 -0.3322
H19 0.3036 -0.1715 -0.1895
H20 0.1500 -0.1752 0.0068
H21 -0.0154 0.2000 0.0962
H22 -0.1694 0.2059 0.2892

COC(=O)C1(C)OCCO1

54.6 kJ/mol higher:
atom x y z
C1 -0.1161 0.1148 0.2645
O2 -0.0615 0.0076 0.1849
C3 -0.0538 0.0446 0.0552
O4 -0.0951 0.1412 0.0032
C5 0.0145 -0.0723 -0.0343
C6 0.0043 -0.2075 0.0373
O7 -0.0418 -0.0748 -0.1559
C8 0.0270 0.0218 -0.2389
C9 0.1496 0.0647 -0.1518
O10 0.1457 -0.0291 -0.0422
H11 -0.2213 0.1368 0.2328
H12 -0.0595 0.2035 0.2580
H13 -0.1158 0.0726 0.3649
H14 0.0592 -0.2040 0.1321
H15 0.0609 -0.2763 -0.0352
H16 -0.0981 -0.2381 0.0447
H17 0.0523 -0.0281 -0.3280
H18 -0.0382 0.1096 -0.2604
H19 0.1380 0.1621 -0.1157
H20 0.2426 0.0521 -0.2085

Relaxed:
atom x y z
C1 -0.1186 0.1148 0.2640
O2 -0.0630 0.0106 0.1827
C3 -0.0554 0.0401 0.0526
O4 -0.0929 0.1442 0.0048
C5 0.0139 -0.0707 -0.0291
C6 0.0085 -0.2072 0.0337
O7 -0.0417 -0.0744 -0.1574
C8 0.0270 0.0213 -0.2381
C9 0.1486 0.0621 -0.1537
O10 0.1482 -0.0307 -0.0453
H11 -0.2203 0.1365 0.2325
H12 -0.0586 0.2050 0.2555
H13 -0.1168 0.0765 0.3654
H14 0.0565 -0.2057 0.1310
H15 0.0602 -0.2763 -0.0322
H16 -0.0949 -0.2386 0.0457
H17 0.0551 -0.0282 -0.3307
H18 -0.0378 0.1062 -0.2588
H19 0.1386 0.1640 -0.1165
H20 0.2432 0.0507 -0.2058